Geometry (computed, gas phase, Å, at the energy minimum)

41
C15H22O2S2
C -2.3854 2.9801 -2.2048
H 1.0237 -3.4775 -2.4930
S 2.2272 -2.0046 1.4163
H -0.8818 -3.4657 -1.1201
H -3.4398 1.5798 -0.1216
H 0.3278 -0.3136 -1.9996
C 0.9627 -2.6445 -1.7889
O -0.0117 -0.8791 2.4804
H -0.8037 1.2172 3.7922
C 0.4388 0.4454 2.2177
H -2.1073 4.8136 -1.6321
C 2.3921 -2.3204 -1.3602
C 0.2497 1.2103 3.5143
C -2.3607 1.6478 -0.0611
C 0.0228 -3.0746 -0.6562
O -1.9757 4.3182 -2.4435
C -0.3685 -1.9656 0.3206
H -3.4645 2.9220 -2.0380
H -0.3100 -0.9984 -0.1713
C 0.4216 -1.9252 1.6229
H 0.8209 0.7402 4.3119
H 1.4747 1.9048 0.1726
C 0.3956 1.8276 0.1065
H 0.5811 2.2406 3.3924
C -0.2756 2.4384 -0.9475
H 0.2034 -2.8253 2.1986
H 3.5609 -0.9594 -0.1785
H 1.9073 -0.4263 -0.3850
S 0.2392 -1.3449 -2.8498
C -0.3004 1.1108 1.0785
H 1.5047 0.4103 1.9729
H 2.9330 -1.9537 -2.2340
C 2.5295 -1.3081 -0.2300
H -2.1654 2.4455 -3.1281
H -2.2385 0.4852 1.7418
H 0.2726 2.9930 -1.6976
C -1.6890 1.0392 0.9921
H 2.8733 -3.2474 -1.0388
C -1.6628 2.3430 -1.0476
H 0.4923 -3.9032 -0.1174
H -1.4140 -2.0758 0.6131

Structure: C[C@@H](O[C@H]1CC[C@@H](S)CCS1)c1ccc(CO)cc1

21
C7H9NO3S
C 0.3509 -0.7946 -1.5941
C -0.0359 -1.1916 -0.2290
C -1.6600 1.7793 1.6864
N 0.6869 -4.2895 -1.8603
S -0.3799 2.2795 0.5298
H -2.3459 2.6200 1.7488
H -2.1781 0.9019 1.3037
H -0.0928 -0.8161 1.8286
H 0.9668 -1.5775 -3.4788
O 0.7046 0.3271 -1.8915
C 0.8325 0.9016 0.8991
H -1.2043 1.5887 2.6555
C 0.1971 -0.4358 0.8564
C 0.5011 -3.2165 -2.2476
C 0.2602 -1.8502 -2.6990
O 0.3161 3.4241 1.1876
H 1.5815 1.0401 0.1182
O 1.3223 1.1506 2.1765
H -0.7431 -1.7940 -3.1264
H -0.4846 -2.1671 -0.1007
H 1.4045 2.1201 2.2369

Structure: C[S@@](=O)[C@@H](O)/C=C\C(=O)CC#N

21
C7H9NO3S
S 0.9072 0.4198 2.3902
C 0.0021 0.2512 3.9286
H -0.5530 1.1695 4.1143
H -1.3798 0.8939 1.7228
C 0.5372 -0.1993 -3.6320
H 1.4620 -0.7608 -3.4827
C 0.3501 0.7295 -2.4313
O 0.5987 1.9081 -2.5463
C -0.1923 0.8480 -0.0562
H -0.1083 -1.5356 1.3837
H 0.7420 0.0971 4.7094
N -1.4387 -1.8918 -3.8987
C -0.0862 0.1062 -1.1606
C -0.5874 0.2953 1.2699
C -0.5594 -1.1487 -3.7952
O 1.5512 -0.9037 2.1429
H 0.0382 1.9069 -0.1060
O -0.9440 -1.0415 1.2645
H -0.6606 -0.6077 3.8516
H 0.6458 0.4120 -4.5239
H -0.3248 -0.9484 -1.1449

Structure: C[S@@](=O)[C@H](O)/C=C/C(=O)CC#N

21
C7H9NO3S
H 0.6482 2.5257 -0.2150
H -2.8213 -1.0817 2.4079
H 0.5523 0.1588 1.6050
H -1.1431 -1.5922 2.0570
C 0.9330 0.6616 -1.1321
O -2.5403 1.5922 1.3622
C 0.5554 1.4515 -0.1130
N 1.0812 -0.5080 -4.5552
C 1.4791 -1.6016 -2.2136
H 2.5542 -1.6602 -2.0299
C -0.0041 0.9994 1.1960
C -1.7915 -0.7521 2.2961
H -1.0355 2.3335 2.0742
H -1.4608 -0.2257 3.1890
C 1.2633 -1.0051 -3.5277
O -0.1022 2.0292 2.1170
O 0.3465 -1.4096 -0.1432
H 1.0756 -2.6106 -2.1847
C 0.8501 -0.8039 -1.0707
S -1.7654 0.3925 0.9168
H 1.3253 1.1065 -2.0361

Structure: C[S@@](=O)[C@H](O)/C=C\C(=O)CC#N